## Calculated deprotonation enthalpies (gas phase, 298.15 K, machine-learned potential, ±2 kJ/mol)

### CC(=O)NCSCC=O

ion formed	atom	deprotonation enthalpy (kJ/mol)
CC(=O)NCS[CH-]C=O	C	1410
CC(=O)[N-]CSCC=O	N	1445
[CH2-]C(=O)NCSCC=O	C	1521

### C=Cc1cccc(S(=O)(=O)NCN)c1

ion formed	atom	deprotonation enthalpy (kJ/mol)
C=Cc1cccc(S(=O)(=O)[N-]CN)c1	N	1422

### CC(=O)ON1CCC(C)CC1=O

ion formed	atom	deprotonation enthalpy (kJ/mol)
CC(=O)ON1CCC(C)[CH-]C1=O	C	1515
[CH2-]C(=O)ON1CCC(C)CC1=O	C	1523